Geometry, computed (isolated molecules, Å, at the energy minimum)

21
C8H8F3NO
O 0.75 0.90 -1.29
H 0.25 0.84 3.11
H 0.65 -0.61 -2.61
H -2.98 -0.20 -0.86
H 1.27 2.28 0.07
C -1.96 0.10 -1.04
C -1.01 -0.79 -1.27
F -0.68 -2.88 -0.27
H 0.51 -0.55 1.02
C 0.44 -0.46 -1.55
C 1.12 0.97 2.48
C 1.50 2.38 2.53
H 1.10 -1.12 -0.98
C -1.31 -2.26 -1.29
F -2.60 -2.53 -1.17
C 0.96 1.24 0.00
H -1.72 1.16 -1.01
C 0.84 0.47 1.08
H 1.93 0.39 2.94
N 1.80 3.50 2.54
F -0.87 -2.83 -2.42
SMILES: C=C(CO/C=C/CC#N)C(F)(F)F

21
C8H8F3NO
H -2.52 -0.43 -1.28
H 1.77 2.81 -0.17
C -0.72 -1.36 -0.76
O 0.79 -0.21 0.76
C -0.64 2.40 1.85
H 1.17 3.38 2.13
H -1.53 0.41 0.04
C 0.83 2.40 1.83
C 1.35 2.04 0.46
C 1.29 0.79 -0.01
F 0.10 -2.46 -2.66
H 0.46 -2.19 0.82
C -1.64 -0.40 -0.67
F -2.03 -2.48 -2.38
N -1.80 2.37 1.83
C 0.54 -1.42 0.06
H 1.64 0.52 -0.99
F -0.76 -3.67 -1.11
C -0.87 -2.49 -1.73
H 1.17 1.68 2.57
H 1.40 -1.66 -0.58
SMILES: C=C(CO/C=C\CC#N)C(F)(F)F

22
C8H12OSi
H -2.55 0.92 -2.48
H 3.70 -1.18 -0.51
C -0.14 0.08 -0.25
H 0.04 -2.99 1.24
C -1.94 0.97 -1.59
C 0.99 -0.91 -0.05
H -0.78 -0.75 -2.12
H 2.95 1.01 0.19
H 0.37 -2.30 2.85
C -0.36 1.09 0.69
C -1.37 2.03 0.49
O 1.19 -1.27 1.31
H 2.49 0.23 -2.05
H -0.82 -1.53 1.77
H -1.53 2.80 1.23
H 0.77 -1.80 -0.65
Si 2.63 -0.17 -0.63
H 0.26 1.13 1.58
C -0.94 0.03 -1.39
C -2.16 1.97 -0.65
H -2.94 2.70 -0.80
C 0.13 -2.06 1.81
SMILES: CO[C@H]([SiH3])c1ccccc1

25
C9H10BrN3OS
S -2.56 -1.96 0.32
O 0.14 -1.54 -0.59
N -1.02 0.31 0.00
H -4.89 -1.30 -0.06
Br -2.71 -0.08 -2.21
H 4.71 0.50 -0.17
C 2.24 2.50 0.38
H 2.07 3.54 0.64
C 3.68 0.83 -0.06
C 1.37 0.45 -0.08
H 2.54 -2.20 0.16
C 2.65 -0.09 -0.24
C 2.95 -1.51 -0.59
H -4.05 1.05 0.07
N 1.17 1.74 0.23
C -2.29 -0.26 -0.26
N 3.51 2.11 0.25
C -3.47 0.27 0.56
C 0.12 -0.37 -0.26
C -4.14 -1.10 0.71
H -4.54 -1.33 1.69
H 4.03 -1.65 -0.64
H -0.94 1.30 0.14
H 2.51 -1.79 -1.54
H -3.09 0.61 1.52
SMILES: Cc1cncnc1C(=O)N[C@]1(Br)CCS1

22
C10H7F4N
H 2.70 -0.29 1.12
N -2.15 -1.56 -2.39
H 3.49 1.41 2.77
F -1.37 -3.58 -3.27
C 0.76 0.60 0.87
H -1.07 1.73 0.87
H -0.28 3.41 2.51
C 1.64 2.48 2.70
C 2.05 0.52 1.42
C 0.35 -0.42 -0.09
H -1.54 0.33 -0.73
H 1.05 -1.23 -0.24
C -1.06 -1.53 -1.71
C -2.35 -2.67 -3.25
C -0.07 1.65 1.27
H -0.31 -2.32 -1.79
F -2.51 -2.23 -4.50
F -3.47 -3.31 -2.89
F 2.06 3.39 3.59
C 2.50 1.46 2.34
C -0.79 -0.44 -0.80
C 0.36 2.59 2.19
SMILES: Fc1ccc(/C=C/C=N/C(F)(F)F)cc1

22
C10H7F4N
H 1.99 -0.52 0.42
F -1.45 -0.20 5.28
C 0.50 -0.02 -1.06
F -1.40 1.08 3.56
F -1.89 -1.02 3.34
C -1.10 -0.16 4.01
C 0.79 -0.47 2.71
H 2.46 -0.36 -1.86
F -0.59 0.68 -4.96
H 1.85 -0.72 2.67
H 1.80 0.06 -4.22
H -0.87 0.05 1.38
C -0.82 0.31 -1.39
C -1.19 0.55 -2.70
H -1.57 0.38 -0.61
C -0.23 0.45 -3.69
C 0.94 -0.26 0.31
C 1.44 -0.11 -2.09
C 0.18 -0.20 1.42
H -2.21 0.81 -2.97
N 0.28 -0.46 3.88
C 1.08 0.13 -3.42
SMILES: Fc1ccc(/C=C/C=N\C(F)(F)F)cc1